Geometry, computed (gas phase, Å, at the energy minimum)

FC(F)(F)Oc1ncc(CCC#Cc2nnon2)nn1, C9H5F3N6O2

25
FC(F)(F)Oc1ncc(CCC#Cc2nnon2)nn1
F -0.348 -1.062 4.456
C -1.171 -0.028 4.480
F -2.415 -0.469 4.549
F -0.919 0.685 5.562
O -0.975 0.818 3.421
C -1.141 0.370 2.148
N -0.882 1.309 1.241
C -1.036 0.901 -0.003
C -1.443 -0.410 -0.296
C -1.585 -0.927 -1.694
C -0.314 -1.666 -2.146
C 0.840 -0.773 -2.157
C 1.748 0.021 -2.135
C 2.824 0.938 -2.117
N 4.153 0.580 -2.292
N 4.832 1.627 -2.219
O 3.961 2.697 -1.993
N 2.698 2.224 -1.935
N -1.674 -1.272 0.684
N -1.522 -0.875 1.949
H -0.835 1.617 -0.790
H -2.422 -1.622 -1.725
H -1.791 -0.104 -2.377
H -0.462 -2.080 -3.143
H -0.122 -2.498 -1.468

Rotational constants (GHz): 0.543, 0.151, 0.129

FC(F)(F)Oc1ncc2ncccc2c1/C=C\c1nnc[nH]1, C13H8F3N5O

30
FC(F)(F)Oc1ncc2ncccc2c1/C=C\c1nnc[nH]1
F 3.221 1.819 3.055
C 2.909 0.535 2.991
F 3.854 -0.100 2.315
F 2.885 0.051 4.223
O 1.665 0.321 2.479
C 1.355 0.741 1.204
N 2.314 1.307 0.471
C 1.998 1.693 -0.747
C 0.706 1.544 -1.294
N 0.499 1.991 -2.566
C -0.711 1.862 -3.050
C -1.797 1.305 -2.326
C -1.598 0.849 -1.054
C -0.297 0.949 -0.495
C 0.052 0.505 0.811
C -0.914 -0.109 1.741
C -1.656 -1.201 1.506
C -1.598 -2.059 0.335
N -2.585 -2.834 -0.056
N -2.171 -3.504 -1.186
C -0.946 -3.121 -1.430
N -0.535 -2.213 -0.508
H 2.771 2.151 -1.349
H -0.866 2.215 -4.062
H -2.771 1.248 -2.789
H -2.407 0.423 -0.479
H -1.023 0.379 2.702
H -2.384 -1.515 2.241
H -0.330 -3.469 -2.240
H 0.359 -1.760 -0.444

Rotational constants (GHz): 0.418, 0.214, 0.162